Computed enthalpies of homolysis (isolated molecules, 298.15 K, some bonds left out, machine-learned potential, ±0.4 kcal/mol)

BrN1CCOCC1

| bond | radicals formed | enthalpy of homolysis (kcal/mol) |
| --- | --- | --- |
| Br-N | bromine atom, [Br] + C1COCC[N]1 | 46.3 |
| C-H | BrN1C[CH]OCC1 + hydrogen atom, [H] | 95.5 |

COCCC(=O)F

| bond | radicals formed | enthalpy of homolysis (kcal/mol) |
| --- | --- | --- |
| C-O | methyl radical, [CH3] + [O]CCC(=O)F | 84.5 |
| C-O | methoxy radical, C[O] + [CH2]CC(=O)F | 85.7 |
| C-C | [CH2]OC + [CH2]C(=O)F | 83.0 |
| C-C | [CH2]COC + O=[C]F | 97.2 |
| C-F | COCC[C]=O + fluorine atom, [F] | 121.9 |
| C-H | [CH2]OCCC(=O)F + hydrogen atom, [H] | 96.9 |
| C-H | CO[CH]CC(=O)F + hydrogen atom, [H] | 95.6 |
| C-H | COC[CH]C(=O)F + hydrogen atom, [H] | 95.1 |

C#CC1COC(OC)C1

| bond | radicals formed | enthalpy of homolysis (kcal/mol) |
| --- | --- | --- |
| C-C | [C]#C + COC1C[CH]CO1 | 122.8 |
| C-O | C#CC1C[CH]OC1 + methoxy radical, C[O] | 89.9 |
| C-O | C#CC1COC([O])C1 + methyl radical, [CH3] | 84.6 |
| C-H | [C]#CC1COC(OC)C1 + hydrogen atom, [H] | 133.4 |
| C-H | C#C[C]1COC(OC)C1 + hydrogen atom, [H] | 86.6 |
| C-H | C#CC1[CH]OC(OC)C1 + hydrogen atom, [H] | 95.7 |
| C-H | C#CC1CO[C](OC)C1 + hydrogen atom, [H] | 96.9 |
| C-H | C#CC1COC(O[CH2])C1 + hydrogen atom, [H] | 97.1 |
| C-H | C#CC1[CH]C(OC)OC1 + hydrogen atom, [H] | 101.2 |